**Calculated enthalpies of isomers (gas phase, 298.15 K)**

C2H5FN2 (±0.15 kcal/mol)

| isomer | relative enthalpy (kcal/mol) |
| --- | --- |
| N/C=N\CF | 1.9 |
| N/C=N/CF | 0.0 |

C11H19F3N2O (±0.3 kcal/mol)

| isomer | relative enthalpy (kcal/mol) |
| --- | --- |
| CO[C@@H]1CC[C@@H]2NCNC[C@@]2(C(F)(F)F)CC1 | 3.5 |
| CO[C@@H]1CC[C@@H]2NCNC[C@]2(C(F)(F)F)CC1 | 0.0 |
| CO[C@@H]1CC[C@H]2NCNC[C@]2(C(F)(F)F)CC1 | 1.3 |
| CO[C@@H]1CC[C@H]2NCNC[C@@]2(C(F)(F)F)CC1 | 2.9 |

C8H11F3S (±0.5 kcal/mol)

| isomer | relative enthalpy (kcal/mol) |
| --- | --- |
| FC(F)(F)[C@@H]1C[C@H]2CCS[C@H]2C1 | 0.0 |
| C=C[C@@H](S)C[C@H](C=C)C(F)(F)F | 35.3 |
| C[C@@]12C[C@]1(C(F)(F)F)CC[C@@H]2S | 18.4 |

C12H25N5SSi (±0.3 kcal/mol)

| isomer | relative enthalpy (kcal/mol) |
| --- | --- |
| CC(C)(C)[C@@H]([N@@]1C[C@H]1N)[Si](C)(C)CNc1csnn1 | 3.8 |
| CC(C)(C)[C@@H]([N@@]1C[C@@H]1N)[Si](C)(C)CNc1csnn1 | 0.0 |
| CC(C)(C)[C@@H]([N@]1C[C@H]1N)[Si](C)(C)CNc1csnn1 | 3.1 |
| CC(C)(C)[C@@H]([N@]1C[C@@H]1N)[Si](C)(C)CNc1csnn1 | 5.4 |